Proton affinities of NC(=O)C1CCN(C(N)=O)CC1, calculated (gas phase, 298.15 K, from a machine-learned potential, ±0.5 kcal/mol)

ion formed: atom | proton affinity (kcal/mol)
- NC(=O)C1CCN(C(N)=[OH+])CC1: O | 226.9